Calculated positions (Å), molecules relaxed and distorted. Atoms in the order of the SMILES, hydrogens last

CC(C)(C)/C=C/OCS

Relaxed:
atom x y z
C1 1.338 -0.217 -1.682
C2 1.170 -0.029 -0.171
C3 1.774 -1.228 0.553
C4 1.911 1.242 0.255
C5 -0.299 0.150 0.121
C6 -1.014 -0.624 0.937
O7 -2.341 -0.511 1.246
C8 -3.053 0.542 0.654
S9 -3.448 0.306 -1.100
H10 2.394 -0.303 -1.941
H11 0.924 0.634 -2.225
H12 0.822 -1.116 -2.019
H13 1.283 -2.156 0.260
H14 1.697 -1.120 1.636
H15 2.831 -1.313 0.299
H16 2.969 1.171 -0.002
H17 1.826 1.397 1.331
H18 1.499 2.118 -0.248
H19 -0.769 0.970 -0.412
H20 -0.592 -1.465 1.464
H21 -3.977 0.629 1.214
H22 -2.497 1.478 0.722
H23 -4.450 -0.555 -0.892

7.403 eV higher:
atom x y z
C1 1.277 -0.213 -1.889
C2 1.289 0.028 -0.105
C3 1.806 -1.153 0.520
C4 2.122 1.367 0.219
C5 -0.242 0.244 0.086
C6 -0.902 -0.645 1.007
O7 -2.191 -0.437 1.297
C8 -2.953 0.641 0.671
S9 -3.633 0.275 -1.194
H10 2.452 -0.363 -2.011
H11 0.762 0.725 -2.175
H12 0.774 -1.003 -1.945
H13 1.284 -2.179 0.288
H14 1.495 -1.216 1.601
H15 2.824 -1.269 0.409
H16 3.110 1.176 -0.168
H17 1.874 1.286 1.333
H18 1.393 2.296 -0.205
H19 -0.831 0.788 -0.323
H20 -0.612 -1.513 1.547
H21 -4.067 0.516 1.175
H22 -2.548 1.367 0.726
H23 -4.464 -0.530 -0.876

OCCOCC1CC1

Relaxed:
atom x y z
O1 2.438 -2.180 -0.178
C2 2.919 -0.852 -0.154
C3 1.877 0.116 -0.654
O4 0.760 -0.005 0.202
C5 -0.322 0.806 -0.214
C6 -1.461 0.640 0.736
C7 -2.400 -0.514 0.545
C8 -2.852 0.883 0.222
H9 1.586 -2.164 0.266
H10 3.796 -0.818 -0.798
H11 3.221 -0.564 0.857
H12 2.266 1.141 -0.638
H13 1.591 -0.136 -1.681
H14 -0.637 0.517 -1.225
H15 0.002 1.853 -0.253
H16 -1.256 0.941 1.753
H17 -2.807 -0.988 1.424
H18 -2.199 -1.180 -0.281
H19 -2.959 1.147 -0.820
H20 -3.559 1.356 0.885

0.344 eV higher:
atom x y z
O1 2.444 -2.165 -0.161
C2 2.941 -0.841 -0.118
C3 1.900 0.114 -0.681
O4 0.750 -0.015 0.220
C5 -0.339 0.789 -0.229
C6 -1.484 0.649 0.741
C7 -2.383 -0.481 0.499
C8 -2.858 0.889 0.205
H9 1.589 -2.178 0.231
H10 3.812 -0.779 -0.788
H11 3.222 -0.575 0.825
H12 2.231 1.144 -0.664
H13 1.596 -0.133 -1.677
H14 -0.647 0.541 -1.249
H15 -0.016 1.826 -0.250
H16 -1.283 0.933 1.765
H17 -2.774 -0.970 1.422
H18 -2.179 -1.177 -0.246
H19 -2.931 1.173 -0.818
H20 -3.548 1.360 0.902

CS(=O)(=O)c1ccc(C(=O)OO)cc1

4.724 eV higher:
atom x y z
C1 -0.504 3.567 0.693
S2 -1.618 2.449 -0.349
O3 -2.825 2.356 0.419
O4 -1.565 2.961 -1.663
C5 -0.773 1.029 -0.330
C6 0.248 0.617 -1.212
C7 0.782 -0.682 -1.267
C8 0.505 -1.626 -0.123
C9 1.211 -2.805 -0.090
O10 2.147 -3.248 -0.954
O11 1.023 -3.552 1.084
O12 1.717 -4.806 0.838
C13 -0.403 -1.273 0.896
C14 -1.230 0.000 0.872
H15 -0.959 4.472 0.560
H16 -0.486 3.118 1.473
H17 0.408 3.605 0.099
H18 0.374 1.292 -1.993
H19 1.581 -0.988 -1.962
H20 2.348 -4.719 0.176
H21 -0.559 -1.947 1.673
H22 -1.911 0.148 1.528

Relaxed:
atom x y z
C1 -0.530 3.508 0.557
S2 -1.597 2.428 -0.347
O3 -2.818 2.298 0.389
O4 -1.599 2.858 -1.714
C5 -0.751 0.873 -0.271
C6 0.188 0.563 -1.250
C7 0.861 -0.648 -1.174
C8 0.583 -1.529 -0.131
C9 1.339 -2.804 -0.101
O10 2.190 -3.141 -0.889
O11 0.974 -3.582 0.933
O12 1.730 -4.801 0.932
C13 -0.370 -1.216 0.838
C14 -1.044 -0.005 0.767
H15 -1.014 4.482 0.538
H16 -0.440 3.146 1.577
H17 0.436 3.551 0.062
H18 0.365 1.255 -2.060
H19 1.595 -0.926 -1.915
H20 2.288 -4.658 0.138
H21 -0.586 -1.915 1.632
H22 -1.801 0.259 1.491

C/C(=C/Cl)c1ccc([N+](=O)[O-])cc1

1.707 eV higher:
atom x y z
C1 1.882 -1.371 1.790
C2 1.561 0.057 1.186
C3 2.323 1.082 1.535
Cl4 2.059 2.744 1.136
C5 0.379 0.062 0.220
C6 -0.853 -0.407 0.734
C7 -2.027 -0.411 -0.181
C8 -1.700 0.143 -1.474
N9 -2.962 0.214 -2.310
O10 -2.711 0.758 -3.410
O11 -4.093 -0.267 -1.932
C12 -0.537 0.705 -1.911
C13 0.534 0.678 -1.047
H14 2.216 -2.062 0.937
H15 2.766 -1.274 2.368
H16 1.123 -1.787 2.262
H17 3.141 0.844 2.248
H18 -0.959 -0.845 1.706
H19 -2.883 -0.733 0.140
H20 -0.536 1.154 -2.863
H21 1.443 1.066 -1.351

Relaxed:
atom x y z
C1 1.921 -1.376 1.717
C2 1.560 -0.014 1.194
C3 2.291 1.044 1.557
Cl4 1.968 2.670 1.084
C5 0.391 0.073 0.290
C6 -0.844 -0.442 0.694
C7 -1.947 -0.390 -0.147
C8 -1.791 0.172 -1.404
N9 -2.951 0.224 -2.303
O10 -2.792 0.734 -3.402
O11 -4.003 -0.247 -1.898
C12 -0.580 0.683 -1.842
C13 0.509 0.631 -0.985
H14 2.143 -2.053 0.893
H15 2.787 -1.327 2.374
H16 1.092 -1.808 2.277
H17 3.144 0.953 2.211
H18 -0.949 -0.877 1.677
H19 -2.908 -0.775 0.153
H20 -0.504 1.104 -2.832
H21 1.463 1.021 -1.308

O=C1[C@@H](CO)CC[C@@H]1c1ccccc1

8.986 eV higher:
atom x y z
O1 2.172 -0.021 -0.259
C2 0.979 0.654 -0.607
C3 0.551 2.163 -0.778
C4 1.564 2.713 -1.538
O5 2.734 2.810 -0.830
C6 -0.834 1.981 -1.372
C7 -1.363 0.671 -0.779
C8 -0.178 -0.239 -0.457
C9 -0.439 -1.287 0.469
C10 -0.388 -0.927 1.794
C11 -0.349 -1.726 2.868
C12 -0.728 -3.320 2.384
C13 -0.812 -3.588 1.233
C14 -0.707 -2.582 0.176
H15 0.589 2.497 0.059
H16 1.890 2.147 -2.675
H17 1.473 3.885 -1.886
H18 3.057 1.904 -0.667
H19 -0.825 1.637 -2.540
H20 -1.362 2.985 -1.230
H21 -1.694 1.071 0.317
H22 -2.291 0.508 -1.280
H23 -0.101 -0.636 -1.642
H24 -0.249 0.002 1.982
H25 -0.419 -1.609 4.036
H26 -0.918 -3.910 3.248
H27 -0.866 -4.524 0.841
H28 -0.534 -2.841 -0.795

Relaxed:
atom x y z
O1 2.089 0.173 -0.284
C2 0.975 0.586 -0.515
C3 0.620 2.037 -0.795
C4 1.708 2.747 -1.584
O5 2.908 2.853 -0.854
C6 -0.756 1.944 -1.451
C7 -1.412 0.751 -0.748
C8 -0.282 -0.281 -0.630
C9 -0.427 -1.305 0.457
C10 -0.394 -0.918 1.798
C11 -0.545 -1.857 2.810
C12 -0.733 -3.199 2.495
C13 -0.765 -3.594 1.165
C14 -0.610 -2.651 0.153
H15 0.528 2.525 0.183
H16 1.865 2.217 -2.532
H17 1.391 3.762 -1.824
H18 3.131 1.960 -0.567
H19 -0.641 1.732 -2.518
H20 -1.332 2.862 -1.354
H21 -1.737 1.045 0.252
H22 -2.278 0.359 -1.277
H23 -0.177 -0.798 -1.591
H24 -0.238 0.123 2.055
H25 -0.507 -1.543 3.844
H26 -0.849 -3.929 3.283
H27 -0.907 -4.636 0.911
H28 -0.627 -2.965 -0.882

C1=C(Cc2ccccc2)[C@@H]1c1ccncc1

Relaxed:
atom x y z
C1 -1.558 1.466 2.142
C2 -0.969 0.315 2.101
C3 0.084 -0.652 2.489
C4 1.003 -0.878 1.311
C5 0.615 -1.723 0.273
C6 1.403 -1.852 -0.864
C7 2.593 -1.140 -0.971
C8 2.994 -0.306 0.067
C9 2.199 -0.174 1.200
C10 -2.025 0.540 1.044
C11 -1.626 0.755 -0.372
C12 -2.368 0.194 -1.409
C13 -1.947 0.366 -2.721
N14 -0.853 1.045 -3.071
C15 -0.149 1.588 -2.071
C16 -0.489 1.477 -0.731
H17 -1.669 2.450 2.556
H18 -0.387 -1.593 2.781
H19 0.640 -0.272 3.346
H20 -0.319 -2.264 0.347
H21 1.085 -2.498 -1.669
H22 3.204 -1.235 -1.858
H23 3.920 0.245 -0.009
H24 2.506 0.487 2.002
H25 -2.983 0.038 1.156
H26 -3.263 -0.375 -1.197
H27 -2.516 -0.068 -3.534
H28 0.736 2.138 -2.360
H29 0.138 1.932 0.025

10.118 eV higher:
atom x y z
C1 -1.568 1.349 2.075
C2 -0.821 0.277 2.006
C3 0.066 -0.620 2.453
C4 1.109 -0.900 1.172
C5 0.543 -1.637 0.233
C6 1.401 -1.884 -0.908
C7 2.625 -1.098 -0.829
C8 2.986 -0.415 -0.066
C9 2.201 -0.223 1.301
C10 -1.992 0.607 1.019
C11 -1.585 0.752 -0.371
C12 -2.488 0.190 -1.549
C13 -1.923 0.445 -2.680
N14 -0.931 1.018 -3.050
C15 -0.208 1.550 -2.112
C16 -0.485 1.470 -0.715
H17 -1.683 2.411 2.504
H18 -0.412 -1.628 2.702
H19 0.606 -0.206 3.412
H20 -0.466 -2.233 0.280
H21 0.935 -2.634 -1.675
H22 3.295 -1.277 -1.884
H23 3.955 0.200 -0.084
H24 2.462 0.520 1.990
H25 -2.980 0.012 1.266
H26 -3.220 -0.335 -1.235
H27 -2.489 -0.051 -3.378
H28 0.787 2.232 -2.448
H29 0.271 1.944 0.020